Calculated conformers (gas phase, atoms numbered as in the SMILES, hydrogens last, ±0.1 kcal/mol):

CC(C)COC(=O)NCN

conformer	shape	ΔE (kcal/mol)
1	C1-C2-C4-O5 -177°; C2-C4-O5-C6 84°; C4-O5-C6-O7 2°; O5-C6-N8-C9 -171°; C6-N8-C9-N10 66°	0.00
2	C1-C2-C4-O5 63°; C2-C4-O5-C6 -175°; C4-O5-C6-O7 1°; O5-C6-N8-C9 -171°; C6-N8-C9-N10 67°	0.64
3	C1-C2-C4-O5 59°; C2-C4-O5-C6 82°; C4-O5-C6-O7 2°; O5-C6-N8-C9 168°; C6-N8-C9-N10 -73°	1.24
4	C1-C2-C4-O5 -59°; C2-C4-O5-C6 -82°; C4-O5-C6-O7 -5°; O5-C6-N8-C9 8°; C6-N8-C9-N10 69°	1.41
5	C1-C2-C4-O5 173°; C2-C4-O5-C6 173°; C4-O5-C6-O7 -1°; O5-C6-N8-C9 167°; C6-N8-C9-N10 -73°	1.48

CC(=O)O[C@H](CO)CS

conformer	shape	ΔE (kcal/mol)
1	C1-C2-O4-C5 -175°; C2-O4-C5-C6 -70°; O4-C5-C6-O7 99°; C5-C6-O7-H16 -50°; O4-C5-C8-S9 -62°; hydrogen bond O7-H···O3 1.94 Å	0.00
2	C1-C2-O4-C5 -179°; C2-O4-C5-C6 -86°; O4-C5-C6-O7 -66°; C5-C6-O7-H16 63°; O4-C5-C8-S9 -177°	0.17
3	C1-C2-O4-C5 175°; C2-O4-C5-C6 -73°; O4-C5-C6-O7 -42°; C5-C6-O7-H16 -58°; O4-C5-C8-S9 65°	0.94
4	C1-C2-O4-C5 177°; C2-O4-C5-C6 58°; O4-C5-C6-O7 -94°; C5-C6-O7-H16 59°; O4-C5-C8-S9 -166°; hydrogen bond O7-H···O3 1.89 Å	0.96
5	C1-C2-O4-C5 180°; C2-O4-C5-C6 -156°; O4-C5-C6-O7 177°; C5-C6-O7-H16 172°; O4-C5-C8-S9 60°	0.97

CC(=O)OC/C=N\CN(C)C

conformer	shape	ΔE (kcal/mol)
1	C1-C2-O4-C5 178°; C2-O4-C5-C6 -77°; O4-C5-C6-N7 137°; C6-N7-C8-N9 -171°; N7-C8-N9-C10 -62°	0.00
2	C1-C2-O4-C5 -179°; C2-O4-C5-C6 78°; O4-C5-C6-N7 -148°; C6-N7-C8-N9 -61°; N7-C8-N9-C10 171°	0.14
3	C1-C2-O4-C5 179°; C2-O4-C5-C6 -69°; O4-C5-C6-N7 -53°; C6-N7-C8-N9 -154°; N7-C8-N9-C10 -62°	0.66
4	C1-C2-O4-C5 -179°; C2-O4-C5-C6 68°; O4-C5-C6-N7 68°; C6-N7-C8-N9 -133°; N7-C8-N9-C10 65°	1.15
5	C1-C2-O4-C5 179°; C2-O4-C5-C6 180°; O4-C5-C6-N7 95°; C6-N7-C8-N9 -173°; N7-C8-N9-C10 -63°	1.87

O=C=C(CO)CS

conformer	shape	ΔE (kcal/mol)
1	C2-C3-C4-O5 116°; C3-C4-O5-H10 -62°; C2-C3-C6-S7 112°; C3-C6-S7-H13 -64°	0.00
2	C2-C3-C4-O5 -124°; C3-C4-O5-H10 62°; C2-C3-C6-S7 -116°; C3-C6-S7-H13 -78°	0.48
3	C2-C3-C4-O5 113°; C3-C4-O5-H10 -55°; C2-C3-C6-S7 -99°; C3-C6-S7-H13 -63°	0.58
4	C2-C3-C4-O5 -113°; C3-C4-O5-H10 -163°; C2-C3-C6-S7 -118°; C3-C6-S7-H13 64°	0.87
5	C2-C3-C4-O5 116°; C3-C4-O5-H10 -62°; C2-C3-C6-S7 103°; C3-C6-S7-H13 159°	0.94

CC(C)CS(=O)(=O)NCCN

conformer	shape	ΔE (kcal/mol)
1	C1-C2-C4-S5 167°; C2-C4-S5-O6 -55°; C4-S5-N8-C9 96°; S5-N8-C9-C10 89°; N8-C9-C10-N11 56°	0.00
2	C1-C2-C4-S5 80°; C2-C4-S5-O6 -179°; C4-S5-N8-C9 99°; S5-N8-C9-C10 88°; N8-C9-C10-N11 56°	0.09
3	C1-C2-C4-S5 -67°; C2-C4-S5-O6 78°; C4-S5-N8-C9 69°; S5-N8-C9-C10 172°; N8-C9-C10-N11 59°	0.59
4	C1-C2-C4-S5 -170°; C2-C4-S5-O6 165°; C4-S5-N8-C9 -94°; S5-N8-C9-C10 -174°; N8-C9-C10-N11 58°	0.92
5	C1-C2-C4-S5 157°; C2-C4-S5-O6 -176°; C4-S5-N8-C9 121°; S5-N8-C9-C10 91°; N8-C9-C10-N11 -59°	1.66

c1nc2c(CC[C@]34CCCC[C@H]3OCCC4)nncc2[nH]1

conformer	shape	ΔE (kcal/mol)
1	C3-C4-C5-C6 -65°; C4-C5-C6-C7 -67°; C5-C6-C7-C8 -51°; C6 on C7 equatorial; C16 on C7 axial; O13 on C12 equatorial; C6 on C7 axial; C8 on C7 equatorial; C11 on C12 axial	0.00
2	C3-C4-C5-C6 73°; C4-C5-C6-C7 -166°; C5-C6-C7-C8 73°; C6 on C7 equatorial; C16 on C7 axial; O13 on C12 equatorial; C6 on C7 axial; C8 on C7 equatorial; C11 on C12 axial	0.98
3	C3-C4-C5-C6 166°; C4-C5-C6-C7 -171°; C5-C6-C7-C8 75°; C6 on C7 equatorial; C16 on C7 axial; O13 on C12 equatorial; C6 on C7 axial; C8 on C7 equatorial; C11 on C12 axial	1.79
4	C3-C4-C5-C6 -75°; C4-C5-C6-C7 -177°; C5-C6-C7-C8 -48°	2.40
5	C3-C4-C5-C6 139°; C4-C5-C6-C7 -74°; C5-C6-C7-C8 176°; C6 on C7 equatorial; C16 on C7 axial; O13 on C12 equatorial; C6 on C7 axial; C8 on C7 equatorial; C11 on C12 axial	2.86